Computed geometry (isolated molecules, Å, at the energy minimum):

**CC(=O)N[C@H](N[C@H]1CO1)C(=O)O, C6H10N2O4**

Rotational constants (GHz): 1.133, 0.731, 0.474

22
C6H10N2O4
H -0.749 1.337 -0.305
H -1.743 0.832 1.834
C -1.501 -0.206 1.616
H -2.229 -0.951 3.556
O -2.214 -0.449 -2.275
H 3.799 0.371 -1.211
C -1.209 0.165 -2.026
C 1.741 0.696 -0.836
C 3.117 0.324 -0.367
H 0.893 -0.884 0.157
O -0.517 0.822 -2.939
H 3.436 1.063 0.366
H 3.153 -0.664 0.086
H 0.247 1.285 -2.514
C -0.676 0.276 -0.588
C -1.755 -1.226 2.625
O 1.541 1.694 -1.533
O -0.437 -0.696 2.438
N 0.730 -0.108 -0.463
H -2.312 -0.842 -0.174
H -1.883 -2.247 2.293
N -1.433 -0.591 0.259

**CC(=O)N[C@H](N[C@@H]1CO1)C(=O)O, C6H10N2O4**

Rotational constants (GHz): 1.292, 0.693, 0.476

22
C6H10N2O4
H 0.268 1.060 -0.963
H -0.711 -1.024 0.459
H 3.775 -1.185 -1.058
O -1.754 0.891 2.177
O -2.883 0.680 -0.369
O 0.228 0.313 2.985
C -0.531 0.395 2.055
H 1.722 -0.248 1.532
H 3.674 -1.123 0.714
C 3.223 -1.530 -0.187
C -2.617 1.549 -1.486
H -1.615 -0.422 -1.647
C -1.662 0.517 -1.103
C -0.153 -0.098 0.653
C 1.779 -1.137 -0.347
H 3.281 -2.616 -0.164
N -0.521 0.906 -0.349
N 1.250 -0.374 0.650
H -3.270 1.388 -2.332
H -2.202 0.942 1.311
H -2.393 2.571 -1.215
O 1.112 -1.457 -1.318

**CC(=O)N[C@H](NCN)C(=O)O, C5H11N3O3**

Rotational constants (GHz): 1.558, 0.794, 0.555

22
C5H11N3O3
H -2.753 0.720 -2.958
N -0.217 0.315 -1.336
C -2.002 1.407 -2.570
H 0.778 -1.536 3.358
H 0.321 1.413 0.658
C 0.306 0.078 2.171
H 0.267 0.176 -2.209
C -1.468 0.843 -1.280
C 1.482 -1.250 -0.718
H -0.716 -0.317 2.166
H 2.066 -0.614 2.951
H 0.336 0.946 2.831
O 1.778 -1.295 -1.886
H -1.228 1.545 -3.320
O -2.108 0.852 -0.240
O 2.117 -1.944 0.208
H 1.765 -1.721 1.111
C 0.307 -0.401 -0.214
H -0.464 -1.082 0.173
N 0.726 0.510 0.856
N 1.195 -1.000 2.609
H -2.491 2.355 -2.362

**CC(=O)NN[C@H](C(=O)O)S(C)(=O)=O, C5H10N2O5S**

Rotational constants (GHz): 1.012, 0.559, 0.435

23
C5H10N2O5S
H 3.456 1.322 0.851
H -2.786 -3.511 0.080
C 2.672 1.216 0.105
H 0.275 -2.060 0.386
H -0.034 3.125 0.151
H -1.347 -3.451 1.116
H 2.618 2.102 -0.523
C -1.698 -1.708 -0.131
O -2.451 -0.930 -0.684
O -0.160 1.645 -2.462
O 1.246 -0.111 1.833
O -0.189 3.128 -0.811
N -0.340 -1.596 -0.259
H -0.122 -0.441 -1.858
C -0.076 0.762 -0.253
C -2.167 -2.869 0.702
H -2.785 -2.486 1.510
O 0.842 2.331 1.608
C -0.137 1.888 -1.289
S 1.170 1.058 1.010
H -1.020 0.762 0.304
H 2.811 0.314 -0.483
N 0.220 -0.492 -0.904

**CC(=O)NN[C@H](C(=O)O)c1ccc(C#N)cc1, C11H11N3O3**

Rotational constants (GHz): 0.980, 0.227, 0.207

28
C11H11N3O3
C 2.078 2.696 -0.155
H 0.566 1.990 -1.500
C 0.939 0.583 0.075
H -2.022 -2.483 0.525
N -2.056 -1.524 0.230
H -0.591 -0.019 -1.290
H -4.510 -1.812 -1.775
C 2.612 1.222 1.691
O 1.308 -1.518 -1.962
H 2.238 3.626 -0.681
O 0.567 -2.751 -0.241
C 1.142 1.777 -0.610
H -1.429 0.163 0.968
H 1.506 -0.616 1.759
C 0.613 -1.704 -0.826
C -3.132 -0.980 -0.398
O -3.181 0.212 -0.653
N 4.558 4.131 1.856
H -5.109 -1.691 -0.125
C -4.240 -1.942 -0.730
H 3.186 1.018 2.583
C 1.676 0.310 1.228
C 3.778 3.365 1.474
C 2.813 2.417 0.997
C -0.080 -0.418 -0.409
N -1.008 -0.716 0.680
H -3.967 -2.979 -0.551
H 1.744 -2.356 -2.160